Vibrations (computed, isolated molecules, harmonic):

azidocarbonylbenzene ([N-]=[N+]=NC(=O)c1ccccc1), C7H5N3O

Vibrational wavenumbers, cm⁻¹: 53, 84, 121, 180, 226, 339, 410, 440, 474, 522, 583, 624, 693, 696, 710, 806, 867, 878, 960, 1002, 1014, 1016, 1020, 1053, 1102, 1176, 1194, 1226, 1285, 1336, 1352, 1486, 1529, 1632, 1650, 1748, 2214, 3187, 3198, 3206, 3215, 3220
Zero-point energy: 71.1 kcal/mol
Entropy at 298.15 K (vibrations below 60 cm^-1 counted as 60): 393.0 J/(mol K)
Rotational constants (GHz): 3.566, 0.629, 0.535

N#CCC(=O)C(=O)Cc1ccc([N+](=O)[O-])cc1, C11H8N2O4

Vibrational wavenumbers, cm⁻¹: 17, 24, 47, 53, 60, 66, 108, 131, 194, 237, 273, 312, 330, 347, 382, 402, 417, 420, 489, 529, 539, 576, 626, 640, 687, 723, 768, 816, 818, 853, 871, 875, 906, 950, 968, 988, 1000, 1028, 1037, 1120, 1134, 1160, 1199, 1211, 1219, 1272, 1308, 1336, 1346, 1375, 1386, 1436, 1450, 1474, 1534, 1588, 1648, 1656, 1766, 1785, 2313, 3070, 3083, 3111, 3148, 3188, 3201, 3236, 3236
Zero-point energy: 110.8 kcal/mol
Entropy at 298.15 K (vibrations below 60 cm^-1 counted as 60): 534.0 J/(mol K)
Rotational constants (GHz): 0.853, 0.222, 0.199

C=C[C@H](OC(=O)CCN)B(O)O, C6H12BNO4

Vibrational wavenumbers, cm⁻¹: 32, 56, 73, 85, 107, 119, 142, 206, 216, 265, 316, 334, 352, 388, 440, 442, 471, 540, 557, 620, 652, 699, 739, 821, 866, 888, 903, 943, 965, 974, 1004, 1011, 1023, 1040, 1051, 1110, 1168, 1176, 1230, 1236, 1275, 1315, 1326, 1372, 1387, 1399, 1407, 1442, 1463, 1484, 1500, 1678, 1691, 1763, 3042, 3059, 3067, 3107, 3130, 3146, 3169, 3241, 3493, 3579, 3851, 3898
Zero-point energy: 122.3 kcal/mol
Entropy at 298.15 K (vibrations below 60 cm^-1 counted as 60): 482.7 J/(mol K)
Rotational constants (GHz): 1.363, 0.618, 0.555

C=Cc1cocc1C(F)(F)F, C7H5F3O

Vibrational wavenumbers, cm⁻¹: 60, 85, 149, 156, 232, 244, 344, 402, 403, 508, 546, 569, 606, 656, 683, 722, 752, 806, 843, 894, 934, 1013, 1032, 1088, 1094, 1171, 1178, 1221, 1251, 1278, 1336, 1370, 1445, 1467, 1582, 1635, 1702, 3157, 3178, 3271, 3282, 3298
Zero-point energy: 68.1 kcal/mol
Entropy at 298.15 K (vibrations below 60 cm^-1 counted as 60): 401.6 J/(mol K)
Rotational constants (GHz): 1.468, 1.127, 0.717

OC[C@H](F)c1ccc(F)cc1, C8H8F2O

Vibrational wavenumbers, cm⁻¹: 27, 77, 113, 192, 210, 290, 318, 387, 404, 421, 427, 518, 542, 577, 643, 732, 804, 833, 848, 862, 900, 959, 981, 1034, 1064, 1089, 1114, 1118, 1177, 1218, 1246, 1268, 1304, 1322, 1330, 1382, 1394, 1432, 1451, 1498, 1556, 1646, 1662, 3018, 3079, 3114, 3180, 3201, 3218, 3220, 3833
Zero-point energy: 91.8 kcal/mol
Entropy at 298.15 K (vibrations below 60 cm^-1 counted as 60): 409.8 J/(mol K)
Rotational constants (GHz): 3.091, 0.523, 0.491